## Isomers (computed, isolated molecules, 298.15 K)

### C13H17F3N4O2 (±4 kJ/mol)

| isomer | relative enthalpy (kJ/mol) |
| --- | --- |
| O=C(Nc1cc(C(F)(F)F)[nH]n1)N[C@H]1CC[C@@H]2OCCC[C@H]12 | 0.0 |
| Nc1ncc(C[C@]23CNCC[C@H]2CCO3)nc1OC(F)(F)F | 27.8 |

### C6H10N2O3 (±2 kJ/mol)

| isomer | relative enthalpy (kJ/mol) |
| --- | --- |
| C=CCNC(=O)OCC(N)=O | 0.0 |
| CC(=O)[C@H](N)C(=O)NCC=O | 26.5 |

### C10H13N (±2 kJ/mol)

| isomer | relative enthalpy (kJ/mol) |
| --- | --- |
| c1cc2c(cn1)CCCCC2 | 0.0 |
| CCC/C=C/c1ccncc1 | 68.0 |
| CCc1cccc(C2CC2)n1 | 76.5 |
| c1[nH]cc2c1CC[C@H]1CC[C@@H]21 | 89.2 |
| c1cc(C2CC2)[nH]c1C1CC1 | 194.2 |
| C=CC[C@H]1C[C@@H]1/C=C/CC#N | 226.9 |

### C16H12F3N3 (±1.3 kJ/mol)

| isomer | relative enthalpy (kJ/mol) |
| --- | --- |
| Cc1cc(C(F)(F)F)c2cccc(/N=C/c3ncc[nH]3)c2c1 | 0.0 |
| Cc1cc(C(F)(F)F)c2cccc(/N=C\c3ncc[nH]3)c2c1 | 13.0 |

### C8H8O2 (±0.8 kJ/mol)

| isomer | relative enthalpy (kJ/mol) |
| --- | --- |
| CC#C/C=C\C(C=O)C=O | 0.0 |
| CC#C/C=C/C(C=O)C=O | 10.1 |

### C8H13NO3S (±2 kJ/mol)

| isomer | relative enthalpy (kJ/mol) |
| --- | --- |
| CC(=O)N/C(=C\S(C)(=O)=O)C1CC1 | 0.0 |
| C=CO[C@H](/C=C\NC(C)=O)[S@@](C)=O | 51.8 |
| O/N=C/[C@H]1C[C@@H]2OCO[C@H]2CCS1 | 114.2 |

### C8H13F3O3 (±3 kJ/mol)

| isomer | relative enthalpy (kJ/mol) |
| --- | --- |
| CC[C@H]1C[C@H](OC(F)(F)F)O[C@H]1OC | 0.0 |
| CO[C@H]1COCC[C@@H]1OCC(F)(F)F | 97.1 |
| CC(C)C[C@]1(OC(F)(F)F)CCOO1 | 221.2 |

### C12H21NO (±3 kJ/mol)

| isomer | relative enthalpy (kJ/mol) |
| --- | --- |
| CC(=O)N[C@H]1CCC[C@H]2CC[C@@]2(C)C1 | 0.0 |
| CC[C@]12CCC[C@H]1NC[C@H]1[C@@H](O)C[C@H]12 | 83.3 |
| O[C@H](C1CC1)N1CC[C@@H]2CCCC[C@H]21 | 97.3 |
| C=C[C@H](CC(C)=O)N/C=C/C(C)(C)C | 113.5 |